**Enthalpies of isomers (calculated, isolated molecules, 298.15 K)**

**C7H9NO (±0.19 kcal/mol)**

isomer: ΔH relative to the lowest isomer listed (kcal/mol)
C=C[C@H](C#N)C[C@@H]1CO1: 0.0
C=C[C@H](C#N)C[C@H]1CO1: 0.7

**C9H12O (±0.5 kcal/mol)**

CCc1ccc(CO)cc1: 0.0
C#C[C@H]1CCCC[C@@H]1C=O: 38.8
C=C(C)/C=C/[C@H](O)C#CC: 61.5
C(/C=C/[C@H]1CO1)=C\C1CC1: 69.6
C#CC/C=C/COCC=C: 80.9

**C7H11N3O5 (±0.7 kcal/mol)**

N[C@H](OCCCO)c1nnc(C(=O)O)o1: 0.0
CC(=O)CNC(=O)[C@H](CC(N)=O)[N+](=O)[O-]: 9.7
CC(=O)N[C@]1(C=O)OCC[C@]1(N)[N+](=O)[O-]: 34.6
CC(=O)N[C@H]1N[C@@H]2CO[C@]2([N+](=O)[O-])CO1: 57.9

**C7H14FNO (±0.5 kcal/mol)**

CC(C)(C)CC(=O)NCF: 0.0
CC(=O)NCCCCCF: 5.7
CN(C)C[C@H](CF)CC=O: 35.2